## Isomers (computed, gas phase, 298.15 K, ±0.009 eV)

### C12H13NO3

isomer	relative enthalpy (eV)
Cc1ccc(CC(=O)/N=C\CC(=O)O)cc1	0.000
Cc1ccc(CC(=O)/N=C/CC(=O)O)cc1	0.035

### C6H11O3P

isomer	relative enthalpy (eV)
CP(C)[C@H](O)/C=C\C(=O)O	0.000
CP(C)[C@H](O)/C=C/C(=O)O	0.005

### C5H9NO3Si

isomer	relative enthalpy (eV)
O=C(C[SiH3])O/N=C/[C@H]1CO1	0.000
O=C(C[SiH3])O/N=C\[C@H]1CO1	0.033

### C7H11BO2

isomer	relative enthalpy (eV)
C[C@@H]1C=C[C@H](B(O)O)C=C1	0.000
C[C@@H]1C=C[C@@H](B(O)O)C=C1	0.009